Calculated tautomeric equilibria (isolated molecules, 298.15 K, machine-learned potential, ±2 kJ/mol)

tautomer A,tautomer B,ΔH (A to B) (kJ/mol),ΔG (A to B) (kJ/mol),B at equilibrium (%)
C=NOC(=O)CCl,C=NOC(O)=CCl,78,78,<1
NCCNc1cccc(S)c1,NCCNC1=CC=CC(=S)C1,81,81,<1
NCCNc1cccc(S)c1,NCCN=C1C=CC=C(S)C1,97,97,<1
NCCNc1cccc(S)c1,NCCN=C1C=CCC(=S)C1,114,115,<1
NCCNc1cccc(S)c1,NCCN=C1CC=CC(=S)C1,109,111,<1